# Molecules in contact (computed, gas phase, best geometry found, against the relaxed molecules far apart, from a machine-learned potential, ±0.1 kcal/mol)

pair,interaction energy (kcal/mol)
C=CC(=C)CO with Br,-5.7
NC(N)=O with O=CC=O,-8.4
C#CCC(Cl)Cl with C=C,-2.9
C with CS(C)=O,-1.5
C[NH3+] with C=CC=O,-23.8
C[NH3+] with CS(C)=O,-32.4
C=CCCO with Oc1ccccc1,-7.1
N#C[C@@H](Br)CO with C#N,-4.7
C[C@@](O)([SiH3])C#N with CN(C)C,-13.3
O=C1NC[C@@H]1Cl with CF,-6.2
OC=O with O=S=O,-6.5
[O-][N+]#CC(F)F with C=C,-3.2